Computed enthalpies of homolysis (gas phase, 298.15 K, from a machine-learned potential, ±1.9 kJ/mol):

NCC1CCCNC1N:

| bond | radicals formed | enthalpy of homolysis (kJ/mol) |
| --- | --- | --- |
| C-N | amino radical, [NH2] + [CH2]C1CCCNC1N | 358.8 |
| C-C | [CH2]N + NC1[CH]CCCN1 | 348.9 |
| C-N | NCC1[CH]NCCC1 + amino radical, [NH2] | 347.8 |
| N-H | [NH]CC1CCCNC1N + hydrogen atom, [H] | 417.4 |
| C-H | N[CH]C1CCCNC1N + hydrogen atom, [H] | 381.3 |
| C-H | NC[C]1CCCNC1N + hydrogen atom, [H] | 417.6 |
| C-H | NCC1[CH]CCNC1N + hydrogen atom, [H] | 412.0 |
| C-H | NCC1C[CH]CNC1N + hydrogen atom, [H] | 417.1 |
| C-H | NCC1CC[CH]NC1N + hydrogen atom, [H] | 386.0 |
| N-H | NCC1CCC[N]C1N + hydrogen atom, [H] | 395.1 |
| C-H | NCC1CCCN[C]1N + hydrogen atom, [H] | 374.2 |
| N-H | [NH]C1NCCCC1CN + hydrogen atom, [H] | 423.9 |

Cc1csc(Cl)n1:

| bond | radicals formed | enthalpy of homolysis (kJ/mol) |
| --- | --- | --- |
| C-C | methyl radical, [CH3] + Clc1n[c]cs1 | 450.2 |
| C-Cl | Cc1cs[c]n1 + chlorine atom, [Cl] | 389.3 |
| C-H | [CH2]c1csc(Cl)n1 + hydrogen atom, [H] | 378.8 |
| C-H | Cc1[c]sc(Cl)n1 + hydrogen atom, [H] | 495.0 |

CSc1ccon1:

| bond | radicals formed | enthalpy of homolysis (kJ/mol) |
| --- | --- | --- |
| C-S | methyl radical, [CH3] + [S]c1ccon1 | 304.3 |
| C-S | C[S] + [c]1ccon1 | 384.4 |
| C-H | [CH2]Sc1ccon1 + hydrogen atom, [H] | 401.2 |
| C-H | CSc1[c]con1 + hydrogen atom, [H] | 510.1 |
| C-H | CSc1c[c]on1 + hydrogen atom, [H] | 495.0 |

CCC#CCC(F)(F)F:

| bond | radicals formed | enthalpy of homolysis (kJ/mol) |
| --- | --- | --- |
| C-C | methyl radical, [CH3] + [CH2]C#CCC(F)(F)F | 331.4 |
| C-C | ethyl radical, [CH2]C + [C]#CCC(F)(F)F | 525.4 |
| C-C | [C]#CCC + [CH2]C(F)(F)F | 525.1 |
| C-C | [CH2]C#CCC + F[C](F)F | 368.0 |
| C-F | CCC#CC[C](F)F + fluorine atom, [F] | 535.1 |
| C-H | [CH2]CC#CCC(F)(F)F + hydrogen atom, [H] | 428.8 |
| C-H | C[CH]C#CCC(F)(F)F + hydrogen atom, [H] | 371.7 |
| C-H | CCC#C[CH]C(F)(F)F + hydrogen atom, [H] | 381.5 |

C=CC(S)S(C)=O:

| bond | radicals formed | enthalpy of homolysis (kJ/mol) |
| --- | --- | --- |
| C-C | vinyl radical, [CH]=C + CS(=O)[CH]S | 383.0 |
| C-S | C=C[CH]S(C)=O + sulfanyl radical, [SH] | 257.1 |
| C-S | C=C[CH]S + C[S]=O | 156.2 |
| C-S | C=CC(S)[S]=O + methyl radical, [CH3] | 235.2 |
| C-H | [CH]=CC(S)S(C)=O + hydrogen atom, [H] | 469.6 |
| C-H | C=[C]C(S)S(C)=O + hydrogen atom, [H] | 453.8 |
| C-H | C=C[C](S)S(C)=O + hydrogen atom, [H] | 332.6 |
| S-H | C=CC([S])S(C)=O + hydrogen atom, [H] | 371.8 |
| C-H | [CH2]S(=O)C(S)C=C + hydrogen atom, [H] | 427.7 |

C#CCC(O)(C#N)CN:

| bond | radicals formed | enthalpy of homolysis (kJ/mol) |
| --- | --- | --- |
| C-C | [C]#C + [CH2]C(O)(C#N)CN | 528.2 |
| C-C | C#C[CH2] + N#C[C](O)CN | 280.8 |
| C-O | C#CC[C](C#N)CN + hydroxyl radical, [OH] | 378.7 |
| C-C | C#CC[C](O)CN + [C]#N | 471.5 |
| C-C | C#CC[C](O)C#N + [CH2]N | 316.5 |
| C-N | C#CCC([CH2])(O)C#N + amino radical, [NH2] | 381.3 |
| C-H | [C]#CCC(O)(C#N)CN + hydrogen atom, [H] | 559.6 |
| C-H | C#C[CH]C(O)(C#N)CN + hydrogen atom, [H] | 381.4 |
| O-H | C#CCC([O])(C#N)CN + hydrogen atom, [H] | 455.7 |
| C-H | C#CCC(O)(C#N)[CH]N + hydrogen atom, [H] | 397.1 |
| N-H | C#CCC(O)(C#N)C[NH] + hydrogen atom, [H] | 427.2 |